Proton affinities (calculated, isolated molecules, 298.15 K, machine-learned potential, ±0.6 kcal/mol)

O=C(NCc1ccccc1)c1cccc(Br)c1

ion formed: atom; proton affinity (kcal/mol)
[OH+]=C(NCc1ccccc1)c1cccc(Br)c1: O; 218.0

O=C(NCc1ccccc1)c1cccc(F)c1

[OH+]=C(NCc1ccccc1)c1cccc(F)c1: O; 217.8